Isomers (computed, gas phase, 298.15 K)

C9H9BN2O4 (±3 kJ/mol)

isomer	relative enthalpy (kJ/mol)
N#C[C@@H](Cc1ccc([N+](=O)[O-])cc1)B(O)O	0
N#C[C@@H](CB(O)O)c1ccc([N+](=O)[O-])cc1	11
O=[N+]([O-])c1ccc(/C=C/C=N/B(O)O)cc1	17
O=[N+]([O-])c1ccc(/N=C/C=C/B(O)O)cc1	79

C16H28FN5O2 (±1.4 kJ/mol)

isomer	relative enthalpy (kJ/mol)
CCO[C@@H]1C[C@@H](F)C[C@H]2NCC[C@](/N=C\C3CC3)(N(N)/C=N/O)[C@H]21	5
CCO[C@@H]1C[C@H](F)C[C@@H]2NCC[C@@](/N=C\C3CC3)(N(N)/C=N\O)[C@H]21	28
CCO[C@@H]1C[C@H](F)C[C@@H]2NCC[C@](/N=C/C3CC3)(N(N)/C=N\O)[C@@H]21	0
CCO[C@@H]1C[C@@H](F)C[C@H]2NCC[C@@](/N=C/C3CC3)(N(N)/C=N\O)[C@H]21	14

C10H11NS (±0.9 kJ/mol)

isomer	relative enthalpy (kJ/mol)
Nc1ccc(/C=C\C=C/S)cc1	9
Nc1ccc(/C=C\C=C\S)cc1	11
Nc1ccc(/C=C/C=C\S)cc1	0
Nc1ccc(/C=C/C=C/S)cc1	1